Computed enthalpies of isomers of C11H20N2 (gas phase, 298.15 K, ±0.01 eV):

| isomer | enthalpy above the lowest of these (eV) |
| --- | --- |
| C1CN[C@]23CCCC[C@@H]2NC[C@H]3C1 | 0.982 |
| C1CN[C@]23CCCC[C@H]2NC[C@H]3C1 | 0.301 |
| C1CN[C@]23CCCC[C@H]2NC[C@@H]3C1 | 0.156 |
| C1CN[C@]23CCCC[C@@H]2NC[C@@H]3C1 | 0.000 |